Molecules in contact (calculated, isolated molecules, best geometry found, against the relaxed molecules far apart, ±0.4 kJ/mol)

pair: interaction energy (kJ/mol)
C[C@@H](O)CC=O with S: -5
C[C@@H]1CC[C@@H]1C with c1ccoc1: -12
CO[SiH2]C(F)F with c1ccccc1: -20
C#CCC(=O)O with c1cc[nH]c1: -30
C[S@@](=O)CCCl with O: -35
CC(=O)[O-] with C1CCOC1: -52
[Br-] with O=c1cccc[nH]1: -87
c1cc[nH+]cc1 with NN: -93

17
C[C@@H](O)CC=O and S, interaction energy -5 kJ/mol
C -0.259 -1.397 -0.790
C -0.176 0.112 -0.897
O -1.410 0.726 -0.504
C 0.876 0.706 0.017
C 2.289 0.420 -0.400
O 2.604 -0.172 -1.405
H -1.059 -1.783 -1.422
H 0.676 -1.849 -1.115
H -0.461 -1.692 0.240
H 0.058 0.393 -1.927
H -2.098 0.405 -1.091
H 0.739 0.359 1.045
H 0.763 1.793 0.052
H 3.065 0.806 0.284
S -1.766 -0.174 2.857
H -1.831 0.343 1.620
H -2.011 1.005 3.435

24
CO[SiH2]C(F)F and c1ccccc1, interaction energy -20 kJ/mol
C -1.122 2.409 -1.621
O 0.137 1.750 -1.632
Si 1.249 1.938 -0.457
C 0.618 1.271 1.215
F -0.553 1.917 1.545
F 1.534 1.585 2.190
H -1.557 2.310 -2.612
H -1.786 1.957 -0.886
H -1.010 3.470 -1.388
H 1.547 3.364 -0.220
H 2.440 1.178 -0.858
H 0.424 0.201 1.283
C 0.933 -2.521 0.928
C -0.286 -2.417 1.591
C -1.380 -1.845 0.948
C -1.254 -1.376 -0.356
C -0.035 -1.479 -1.019
C 1.059 -2.052 -0.377
H 1.783 -2.964 1.427
H -0.383 -2.778 2.605
H -2.326 -1.760 1.464
H -2.103 -0.928 -0.854
H 0.065 -1.101 -2.026
H 2.007 -2.131 -0.891